A distorted molecule: calculated positions (Å) and forces (eV/Å, ±0.009); atoms in the order of the SMILES, hydrogens last

NCCC(=O)OC(=O)CB(O)O

Energy above the relaxed shape: 0.21 eV

atom  x (Å)  y (Å)  z (Å)  Fx (eV/Å)  Fy (eV/Å)  Fz (eV/Å)
N1    -1.53  0.17   3.73   0.00       0.01       0.01
C2    -1.10  -0.12  2.37   -0.03      0.01       -0.02
C3    -0.40  1.11   1.81   -0.01      -0.01      -0.04
C4    0.10   0.87   0.42   0.00       0.00       0.06
O5    1.25   0.81   0.06   0.00       -0.01      -0.02
O6    -0.94  0.72   -0.46  0.00       -0.03      -0.04
C7    -0.61  0.32   -1.76  0.03       0.07       0.04
O8    -0.98  1.01   -2.67  -0.01      -0.02      -0.02
C9    0.14   -0.96  -1.90  0.18       -0.11      0.04
B10   1.55   -0.71  -2.60  1.22       -0.44      -0.10
O11   1.74   0.26   -3.52  -0.15      0.02       0.04
O12   2.62   -1.54  -2.32  -5.40      -0.71      2.69
H13   -0.74  0.25   4.35   -0.01      0.00       0.00
H14   -2.10  -0.58  4.09   0.00       0.00       0.00
H15   -0.43  -0.98  2.30   0.02       -0.01      0.00
H16   -1.98  -0.33  1.77   0.01       0.01       0.01
H17   0.47   1.38   2.42   0.02       0.01       0.01
H18   -1.10  1.95   1.80   0.00       0.00       0.00
H19   -0.45  -1.58  -2.57  0.00       -0.02      -0.01
H20   0.26   -1.48  -0.95  -0.02      -0.01      0.01
H21   0.95   0.79   -3.67  -0.02      0.03       -0.02
H22   3.36   -1.35  -2.76  4.16       1.23       -2.64